Computed bonds broken and formed (gas phase, 298.15 K, bond dissociation enthalpies in kcal/mol, from a machine-learned potential, ±0.5 kcal/mol)

C=CCN(C)C(=O)CC + F -> C=CCN(C)C(=O)CCF + [H][H]; broken C-H in C=CCN(C)C(=O)CC 101.7, F-H in F 136.3; formed C-F in C=CCN(C)C(=O)CCF 113.2, H-H in [H][H] 104.1; ΔH 238.0 - 217.3 = 20.7 kcal/mol

C=CCN(C)C(=O)CC(=O)OC + [H][H] -> C=CCN(C)C(=O)CC(=O)O + C; broken O-C in C=CCN(C)C(=O)CC(=O)OC 88.3, H-H in [H][H] 104.1; formed O-H in C=CCN(C)C(=O)CC(=O)O 112.4, C-H in C 104.7; ΔH 192.4 - 217.1 = -24.7 kcal/mol

C=CCN(C)C(=O)CC(C)C + Br -> C=CCBr + CNC(=O)CC(C)C; broken C-N in C=CCN(C)C(=O)CC(C)C 75.7, Br-H in Br 87.2; formed C-Br in C=CCBr 56.1, N-H in CNC(=O)CC(C)C 107.4; ΔH 162.9 - 163.5 = -0.6 kcal/mol